Calculated reaction enthalpies from bond strengths (gas phase, 298.15 K, bond dissociation enthalpies in kcal/mol, from a machine-learned potential, ±0.5 kcal/mol):

C1COc2n[nH]nc2C1 + ClCl → Cl + ClC1CCOc2n[nH]nc21; broken H-C in C1COc2n[nH]nc2C1 89.4, Cl-Cl in ClCl 57.8; formed H-Cl in Cl 103.0, C-Cl in ClC1CCOc2n[nH]nc21 73.5; ΔH 147.2 - 176.5 = -29.3 kcal/mol